Computed tautomeric equilibria (isolated molecules, 298.15 K, ±0.4 to 0.8 kcal/mol):

| tautomer A | tautomer B | ΔH (A to B) (kcal/mol) | ΔG (A to B) (kcal/mol) |
| --- | --- | --- | --- |
| CS(=O)C1CCOC1=O | CS(=O)C1=C(O)OCC1 | 16.7 | 16.7 |
| NCC(N)C(=O)OCF | NCC(N)=C(O)OCF | 20.1 | 20.5 |
| NCC(N)C(=O)OCF | NC=C(N)C(O)OCF | 16.6 | 16.8 |
| NCC(N)C(=O)OCF | N=CC(N)C(O)OCF | 16.2 | 17.0 |
| NCC(N)C(=O)OCF | N=C(CN)C(O)OCF | 16.3 | 17.0 |
| COC(=O)c1cccc(C(=O)NCCO)c1 | COC(=O)c1cccc(C(O)=NCCO)c1 | 13.5 | 13.7 |
| CN(CF)C(=O)CO | CN(CF)C(O)=CO | 22.6 | 23.1 |
| CN(CF)C(=O)CO | CN(CF)C(O)C=O | 16.7 | 17.1 |
| CC(=O)NC1CC(N)CCC1=O | C=C(O)NC1=C(O)CCC(N)C1 | 32.8 | 33.2 |
| CC(=O)NC1CC(N)CCC1=O | CC(=O)NC1=C(O)CCC(N)C1 | 7.7 | 8.1 |
| CC(=O)NC1CC(N)CCC1=O | C=C(O)NC1CC(N)CCC1=O | 27.7 | 28.5 |
| CC(=O)NC1CC(N)CCC1=O | CC(O)=NC1CC(N)CCC1=O | 14.3 | 15.2 |
| NCc1cccc(NC(=O)Nc2ccccn2)c1 | NCc1cccc(NC(O)=Nc2ccccn2)c1 | 8.9 | 9.4 |
| NCc1cccc(NC(=O)Nc2ccccn2)c1 | NCc1cccc(NC(=O)N=c2cccc[nH]2)c1 | 5.8 | 6.2 |
| NCc1cccc(NC(=O)Nc2ccccn2)c1 | NCc1cccc(N=C(O)Nc2ccccn2)c1 | 14.9 | 15.0 |
| NCc1cccc(NC(=O)Nc2ccccn2)c1 | NCc1cccc(N=C(O)N=c2cccc[nH]2)c1 | 20.2 | 20.6 |
| COCCN=C(CC(=O)O)OC | COCCNC(=CC(=O)O)OC | -1.8 | -1.2 |
| NC(=O)c1cc(CO)ccn1 | N=C(O)c1cc(CO)ccn1 | 11.6 | 12.1 |